**Isomers (calculated, isolated molecules, 298.15 K, ±3 kJ/mol)**

C11H11NO2S

isomer	ΔH relative to the lowest isomer listed (kJ/mol)
CS[C@H]1C=C(c2ccc([N+](=O)[O-])cc2)C1	483
C=C[C@H](S/C=C\[N+](=O)[O-])c1ccccc1	478
C=C/C=C(\C(=O)c1ccncc1)[S@](C)=O	306
CS(=O)(=O)/C=C/c1cccc(CC#N)c1	201
COc1cccc(CSc2cnco2)c1	200
COc1ccc(CSC(=O)CC#N)cc1	169
O=C(Cc1cccs1)NCc1ccco1	146
C=C/C=C(/C(=O)NC(C)=O)c1cccs1	129
Cc1ncc(S(C)(=O)=O)c2ccccc12	111
CSc1cc2cccc(OC(C)=O)c2[nH]1	68
COC(=O)c1ccc2c(SC)c[nH]c2c1	63
O=C1NC(=O)[C@H](Cc2ccccc2)[C@H]1S	0

C9H14FN3O2

isomer	ΔH relative to the lowest isomer listed (kJ/mol)
C[C@H](O)Oc1nc(F)nnc1C(C)(C)C	48
CC(=O)N[C@H](N)n1c(F)ccc1CCO	0

C7H10O2

isomer	ΔH relative to the lowest isomer listed (kJ/mol)
CC#CCC(=O)COC	219
O=C[C@H]1C=CCC[C@@H]1O	51
O=C1OCC[C@H]1C1CC1	50
CC(=O)O[C@H]1C=CCC1	0